# Reaction energies, calculated (gas phase, 298.15 K, ±0.4 to 1.1 kcal/mol)

reaction: type, heat of reaction (kcal/mol)
C=CC=C(C#CC)C(=O)c1ccco1 + [H][H] -> C=CCC(C#CC)C(=O)c1ccco1: hydrogenation of the C=C bond, -20.4
C=CC=C(C#CC)C(=O)c1ccco1 + O[N+](=O)[O-] -> C=CC=C(C#CC)C(=O)c1ccc([N+](=O)[O-])o1 + O: nitration of the aromatic ring with nitric acid, -25.0
C=CC=C(C#CC)C(=O)c1ccco1 + [H][H] -> CC#CC(=CCC)C(=O)c1ccco1: hydrogenation of the C=C bond, -25.8
C=CC=C(C#CC)C(=O)c1ccco1 + Br -> CC#CC(=CC(C)Br)C(=O)c1ccco1: addition of hydrogen bromide to the C=C bond, -14.3
C=CC=C(C#CC)C(=O)c1ccco1 + ClCl -> C=CC=C(C#CC)C(=O)c1ccc(Cl)o1 + Cl: chlorination of the aromatic ring, -26.5
C=CC=C(C#CC)C(=O)c1ccco1 + Cl -> C=CC(Cl)C(C#CC)C(=O)c1ccco1: addition of hydrogen chloride to the C=C bond, -5.3
C=CC=C(C#CC)C(=O)c1ccco1 + C#N -> C=CC=C(C#CC)C(O)(C#N)c1ccco1: addition of hydrogen cyanide to the carbonyl group, -5.4
C=CC=C(C#CC)C(=O)c1ccco1 + Br -> C=CC(Br)C(C#CC)C(=O)c1ccco1: addition of hydrogen bromide to the C=C bond, -7.6
COc1cccc(C(=O)CC(=O)O)c1 + O[N+](=O)[O-] -> COc1cc(C(=O)CC(=O)O)ccc1[N+](=O)[O-] + O: nitration of the aromatic ring with nitric acid, -22.6
COc1cccc(C(=O)CC(=O)O)c1 + CO -> COc1cccc(C(O)(CC(=O)O)OC)c1: addition of methanol to the carbonyl group, -10.6
COc1cccc(C(=O)CC(=O)O)c1 + ClCl -> COc1cccc(C(=O)C(Cl)C(=O)O)c1 + Cl: chlorination of a saturated carbon, -22.2
COc1cccc(C(=O)CC(=O)O)c1 + CN -> CN=C(CC(=O)O)c1cccc(OC)c1 + O: imine formation with methylamine, -1.3
COc1cccc(C(=O)CC(=O)O)c1 + C -> CC(=O)O + COc1cccc(C(C)=O)c1: exchange of groups with methane, -0.1
COc1cccc(C(=O)CC(=O)O)c1 + ClCl -> COc1ccc(Cl)c(C(=O)CC(=O)O)c1 + Cl: chlorination of the aromatic ring, -24.6
COc1cccc(C(=O)CC(=O)O)c1 + C -> CCC(=O)O + COc1cccc(C=O)c1: exchange of groups with methane, 5.7
COc1cccc(C(=O)CC(=O)O)c1 + CO -> COC(=O)CC(=O)c1cccc(OC)c1 + O: esterification with methanol, -4.9
OCCC1=CC1c1ccco1 -> C=CC1=CC1c1ccco1 + O: loss of water, 8.8
OCCC1=CC1c1ccco1 + ClCl -> OCCC1=CC1(Cl)c1ccco1 + Cl: chlorination of a saturated carbon, -31.0
OCCC1=CC1c1ccco1 + ClCl -> OCCC1=CC1c1cc(Cl)co1 + Cl: chlorination of the aromatic ring, -24.6
OCCC1=CC1c1ccco1 + ClCl -> OCCC1=CC1c1occc1Cl + Cl: chlorination of the aromatic ring, -26.6
OCCC1=CC1c1ccco1 + O -> OCCC1(O)CC1c1ccco1: addition of water to the C=C bond, -32.3
OCCC1=CC1c1ccco1 + [H][H] -> OCCC1CC1c1ccco1: hydrogenation of the C=C bond, -48.9
OCCC1=CC1c1ccco1 + O[N+](=O)[O-] -> O=[N+]([O-])c1ccoc1C1C=C1CCO + O: nitration of the aromatic ring with nitric acid, -28.3
OCCC1=CC1c1ccco1 + O[N+](=O)[O-] -> O=[N+]([O-])c1coc(C2C=C2CCO)c1 + O: nitration of the aromatic ring with nitric acid, -27.3
CSc1cccc(C(=O)CNC(C)=O)c1 + CO -> COC(O)(CNC(C)=O)c1cccc(SC)c1: addition of methanol to the carbonyl group, -6.9
CSc1cccc(C(=O)CNC(C)=O)c1 + CN -> CN=C(CNC(C)=O)c1cccc(SC)c1 + O: imine formation with methylamine, 0.5
CSc1cccc(C(=O)CNC(C)=O)c1 + C -> CNC(C)=O + CSc1cccc(C(C)=O)c1: exchange of groups with methane, 5.4
CSc1cccc(C(=O)CNC(C)=O)c1 + C -> CC(=O)NCC=O + CSc1cccc(C)c1: exchange of groups with methane, 12.3
CSc1cccc(C(=O)CNC(C)=O)c1 + ClCl -> CSc1cccc(C(=O)CNC(=O)CCl)c1 + Cl: chlorination of a saturated carbon, -25.8
CSc1cccc(C(=O)CNC(C)=O)c1 + [H][H] -> CSc1cccc(C(O)CNC(C)=O)c1: hydrogenation of the C=O bond, -12.9
CSc1cccc(C(=O)CNC(C)=O)c1 + O -> CSc1cccc(C(O)(O)CNC(C)=O)c1: hydration of the carbonyl group, -5.0
CSc1cccc(C(=O)CNC(C)=O)c1 + NO -> CSc1cccc(C(CNC(C)=O)=NO)c1 + O: oxime formation, -9.2
O=C(O)COC(=O)NCCO + ClCl -> O=C(O)COC(=O)NCC(O)Cl + Cl: chlorination of a saturated carbon, -33.7
O=C(O)COC(=O)NCCO -> O=CCNC(=O)OCC(=O)O + [H][H]: loss of hydrogen from the alcohol, 19.5
O=C(O)COC(=O)NCCO + C -> CCOC(=O)NCCO + O=CO: exchange of groups with methane, 7.1
O=C(O)COC(=O)NCCO -> COC(=O)NCCO + O=C=O: loss of carbon dioxide, -6.4
O=C(O)COC(=O)NCCO + CO -> COC(=O)COC(=O)NCCO + O: esterification with methanol, -5.5
O=C(O)COC(=O)NCCO + O -> O=C(O)CO + O=C(O)NCCO: hydrolysis of the C(=O)-O bond, 2.2
O=C(O)COC(=O)NCCO + ClCl -> O=C(NCCO)OC(Cl)C(=O)O + Cl: chlorination of a saturated carbon, -23.5
O=C(O)COC(=O)NCCO + O -> NCCO + O=C(O)COC(=O)O: hydrolysis of the C(=O)-N bond, 10.1
OCC1CN1c1ccc(F)cc1 + C -> CC1CN1c1ccc(F)cc1 + CO: exchange of groups with methane, 6.9
OCC1CN1c1ccc(F)cc1 + ClCl -> OCC1CN1c1ccc(F)cc1Cl + Cl: chlorination of the aromatic ring, -28.8
OCC1CN1c1ccc(F)cc1 -> C=C1CN1c1ccc(F)cc1 + O: loss of water, 18.5
OCC1CN1c1ccc(F)cc1 -> O=CC1CN1c1ccc(F)cc1 + [H][H]: loss of hydrogen from the alcohol, 19.1
OCC1CN1c1ccc(F)cc1 + O[N+](=O)[O-] -> O=[N+]([O-])c1cc(N2CC2CO)ccc1F + O: nitration of the aromatic ring with nitric acid, -22.6
OCC1CN1c1ccc(F)cc1 + ClCl -> OCC1(Cl)CN1c1ccc(F)cc1 + Cl: chlorination of a saturated carbon, -28.6
OCC1CN1c1ccc(F)cc1 + ClCl -> OCC1CN1c1ccc(F)c(Cl)c1 + Cl: chlorination of the aromatic ring, -26.2
OCC1CN1c1ccc(F)cc1 + ClCl -> OCC1C(Cl)N1c1ccc(F)cc1 + Cl: chlorination of a saturated carbon, -28.2
Cc1ccc(CC(=O)C(O)CC(=O)O)cc1 + C -> CC(O)CC(=O)O + Cc1ccc(CC=O)cc1: exchange of groups with methane, 8.3
Cc1ccc(CC(=O)C(O)CC(=O)O)cc1 + C -> CC(=O)O + Cc1ccc(CC(=O)C(C)O)cc1: exchange of groups with methane, 2.4
Cc1ccc(CC(=O)C(O)CC(=O)O)cc1 + ClCl -> Cc1ccc(C(Cl)C(=O)C(O)CC(=O)O)cc1 + Cl: chlorination of a saturated carbon, -26.2
Cc1ccc(CC(=O)C(O)CC(=O)O)cc1 + ClCl -> Cc1ccc(CC(=O)C(O)(Cl)CC(=O)O)cc1 + Cl: chlorination of a saturated carbon, -31.9
Cc1ccc(CC(=O)C(O)CC(=O)O)cc1 + CN -> CNC(=O)CC(O)C(=O)Cc1ccc(C)cc1 + O: condensation of the acid with methylamine, -9.3
Cc1ccc(CC(=O)C(O)CC(=O)O)cc1 + NO -> Cc1ccc(CC(=NO)C(O)CC(=O)O)cc1 + O: oxime formation, -9.2
Cc1ccc(CC(=O)C(O)CC(=O)O)cc1 + CO -> COC(=O)CC(O)C(=O)Cc1ccc(C)cc1 + O: esterification with methanol, -5.3
Cc1ccc(CC(=O)C(O)CC(=O)O)cc1 + O[N+](=O)[O-] -> Cc1ccc(CC(=O)C(O)CC(=O)O)cc1[N+](=O)[O-] + O: nitration of the aromatic ring with nitric acid, -28.6
C(=Cc1ccncc1)c1ccccc1 + Cl -> ClC(Cc1ccccc1)c1ccncc1: addition of hydrogen chloride to the C=C bond, -10.0
C(=Cc1ccncc1)c1ccccc1 + ClCl -> Clc1cc(C=Cc2ccccc2)ccn1 + Cl: chlorination of the aromatic ring, -30.9
C(=Cc1ccncc1)c1ccccc1 + O[N+](=O)[O-] -> O=[N+]([O-])c1cnccc1C=Cc1ccccc1 + O: nitration of the aromatic ring with nitric acid, -25.6
C(=Cc1ccncc1)c1ccccc1 + O[N+](=O)[O-] -> O=[N+]([O-])c1cccc(C=Cc2ccncc2)c1 + O: nitration of the aromatic ring with nitric acid, -30.2
C(=Cc1ccncc1)c1ccccc1 + ClCl -> Clc1cccc(C=Cc2ccncc2)c1 + Cl: chlorination of the aromatic ring, -29.3
C(=Cc1ccncc1)c1ccccc1 + O -> OC(Cc1ccncc1)c1ccccc1: addition of water to the C=C bond, -6.2
C(=Cc1ccncc1)c1ccccc1 + BrBr -> BrC(c1ccccc1)C(Br)c1ccncc1: addition of bromine to the C=C bond, -21.9
C(=Cc1ccncc1)c1ccccc1 + Br -> BrC(Cc1ccncc1)c1ccccc1: addition of hydrogen bromide to the C=C bond, -12.4
OCCOCS + C -> CCOCS + CO: exchange of groups with methane, 6.4
OCCOCS + C -> CCO + COCS: exchange of groups with methane, 6.4
OCCOCS -> O=CCOCS + [H][H]: loss of hydrogen from the alcohol, 20.6
OCCOCS + ClCl -> OCC(Cl)OCS + Cl: chlorination of a saturated carbon, -32.3
OCCOCS -> C=COCS + O: loss of water, 7.6
OCCOCS + ClCl -> OC(Cl)COCS + Cl: chlorination of a saturated carbon, -32.4
COC(=O)c1cnccc1F + O[N+](=O)[O-] -> COC(=O)c1c(F)ccnc1[N+](=O)[O-] + O: nitration of the aromatic ring with nitric acid, -23.1
COC(=O)c1cnccc1F + ClCl -> COC(=O)c1cncc(Cl)c1F + Cl: chlorination of the aromatic ring, -25.4
COC(=O)c1cnccc1F + ClCl -> O=C(OCCl)c1cnccc1F + Cl: chlorination of a saturated carbon, -27.6
COC(=O)c1cnccc1F + C -> COC=O + Cc1cnccc1F: exchange of groups with methane, 4.5
COC(=O)c1cnccc1F + ClCl -> COC(=O)c1c(F)ccnc1Cl + Cl: chlorination of the aromatic ring, -26.6
COC(=O)c1cnccc1F + O[N+](=O)[O-] -> COC(=O)c1cncc([N+](=O)[O-])c1F + O: nitration of the aromatic ring with nitric acid, -20.3
COC(=O)c1cnccc1F + O -> CO + O=C(O)c1cnccc1F: hydrolysis of the C(=O)-O bond, 5.2
NS(=O)(=O)c1ccc(OC(F)(F)F)c(CO)c1 -> NS(=O)(=O)c1ccc(OC(F)(F)F)c(C=O)c1 + [H][H]: loss of hydrogen from the alcohol, 17.2
NS(=O)(=O)c1ccc(OC(F)(F)F)c(CO)c1 + O[N+](=O)[O-] -> NS(=O)(=O)c1cc(CO)c(OC(F)(F)F)cc1[N+](=O)[O-] + O: nitration of the aromatic ring with nitric acid, -22.6
NS(=O)(=O)c1ccc(OC(F)(F)F)c(CO)c1 + ClCl -> NS(=O)(=O)c1ccc(OC(F)(F)F)c(CO)c1Cl + Cl: chlorination of the aromatic ring, -24.8
NS(=O)(=O)c1ccc(OC(F)(F)F)c(CO)c1 + ClCl -> NS(=O)(=O)c1ccc(OC(F)(F)F)c(C(O)Cl)c1 + Cl: chlorination of a saturated carbon, -31.7
NS(=O)(=O)c1ccc(OC(F)(F)F)c(CO)c1 + C -> CO + Cc1cc(S(N)(=O)=O)ccc1OC(F)(F)F: exchange of groups with methane, 3.5
NS(=O)(=O)c1ccc(OC(F)(F)F)c(CO)c1 + O[N+](=O)[O-] -> NS(=O)(=O)c1cc(CO)c(OC(F)(F)F)c([N+](=O)[O-])c1 + O: nitration of the aromatic ring with nitric acid, -21.1
NS(=O)(=O)c1ccc(OC(F)(F)F)c(CO)c1 + ClCl -> NS(=O)(=O)c1cc(CO)c(OC(F)(F)F)cc1Cl + Cl: chlorination of the aromatic ring, -25.3
COC(=O)C[Si](C)(C)c1cc(Br)c2scnc2c1 + ClCl -> COC(=O)C[Si](C)(CCl)c1cc(Br)c2scnc2c1 + Cl: chlorination of a saturated carbon, -25.7
COC(=O)C[Si](C)(C)c1cc(Br)c2scnc2c1 + O[N+](=O)[O-] -> COC(=O)C[Si](C)(C)c1cc2ncsc2c(Br)c1[N+](=O)[O-] + O: nitration of the aromatic ring with nitric acid, -24.3
COC(=O)C[Si](C)(C)c1cc(Br)c2scnc2c1 + Cl -> COC(=O)C[Si](C)(C)c1cc(Cl)c2scnc2c1 + Br: exchange of bromine for chlorine, 2.0
COC(=O)C[Si](C)(C)c1cc(Br)c2scnc2c1 + O -> CO + C[Si](C)(CC(=O)O)c1cc(Br)c2scnc2c1: hydrolysis of the C(=O)-O bond, 5.7
COC(=O)C[Si](C)(C)c1cc(Br)c2scnc2c1 + O[N+](=O)[O-] -> COC(=O)C[Si](C)(C)c1cc(Br)c2scnc2c1[N+](=O)[O-] + O: nitration of the aromatic ring with nitric acid, -24.0
COC(=O)C[Si](C)(C)c1cc(Br)c2scnc2c1 + ClCl -> C[Si](C)(CC(=O)OCCl)c1cc(Br)c2scnc2c1 + Cl: chlorination of a saturated carbon, -28.5
COC(=O)C[Si](C)(C)c1cc(Br)c2scnc2c1 + ClCl -> COC(=O)C[Si](C)(C)c1cc2ncsc2c(Br)c1Cl + Cl: chlorination of the aromatic ring, -26.8
COC(=O)C[Si](C)(C)c1cc(Br)c2scnc2c1 + C -> COC(C)=O + C[Si](C)(C)c1cc(Br)c2scnc2c1: exchange of groups with methane, 3.9